Molecules in contact (calculated, gas phase, best geometry found, against the relaxed molecules far apart, machine-learned potential, ±0.4 kJ/mol)

{"pair": "N/N=C/Cl with Oc1ccccc1", "binding_energy_kj_per_mol": 33.3, "closest_contact": "N···H 1.92 Å"}